Vibrations of N#C/C(=N\O)n1nnc(Cl)n1, C3HClN6O, computed (gas phase, harmonic):

Vibrational wavenumbers, cm⁻¹: 23, 96, 111, 151, 254, 260, 288, 367, 391, 405, 461, 495, 586, 636, 681, 735, 751, 987, 1025, 1069, 1160, 1222, 1245, 1350, 1394, 1457, 1501, 1669, 2292, 3819
Zero-point energy: 161 kJ/mol
Entropy at 298.15 K (vibrations below 60 cm^-1 counted as 60): 407.8 J/(mol K)
Rotational constants (GHz): 2.543, 0.517, 0.430